**Computed enthalpies of isomers (gas phase, 298.15 K)**

C5H10O2 (±0.7 kJ/mol):

isomer	enthalpy above the lowest of these (kJ/mol)
CO/C=C/CCO	0.0
CO/C=C\CCO	7.3

C8H14OS (±1.9 kJ/mol):

isomer	enthalpy above the lowest of these (kJ/mol)
C=CCCOC(=S)CCC	0.0
C=CCC[C@H](CC=O)SC	3.6
CCC(=S)OCC1CCC1	16.4
CSC[C@H](C=O)C1CCC1	24.5
CCCC(=S)OCC1CC1	24.7
CS[C@H](CC=O)CC1CC1	27.9

C6H11BrN2S (±0.8 kJ/mol):

isomer	enthalpy above the lowest of these (kJ/mol)
Br[C@H]1NCS[C@@H]2NCC[C@@H]12	0.0
Br[C@H]1NCS[C@@H]2NCC[C@H]12	7.0
Br[C@H]1NCS[C@H]2NCC[C@H]12	9.4
Br[C@H]1NCS[C@H]2NCC[C@@H]12	9.8

C6H7NO5 (±0.9 kJ/mol):

isomer	enthalpy above the lowest of these (kJ/mol)
O=C(O)C/C=N\C(=O)CC(=O)O	0.0
O=C(O)C/C=N/C(=O)CC(=O)O	3.2

C9H15NO (±0.9 kJ/mol):

isomer	enthalpy above the lowest of these (kJ/mol)
C=CCC(=O)/C=C/CN(C)C	0.0
C=CCC(=O)/C=C\CN(C)C	7.2

C11H17NO2S (±1 kJ/mol):

isomer	enthalpy above the lowest of these (kJ/mol)
C#C[C@H]1CC[C@@H]2[C@H](CC[C@H]2S(N)(=O)=O)C1	0.0
C#C[C@H]1CC[C@H]2[C@@H](CC[C@@H]2S(N)(=O)=O)C1	0.1
C#C[C@H]1CC[C@H]2[C@H](CC[C@@H]2S(N)(=O)=O)C1	2.4
C#C[C@H]1CC[C@@H]2[C@H](CC[C@@H]2S(N)(=O)=O)C1	8.4

C7H10O3 (±0.8 kJ/mol):

isomer	enthalpy above the lowest of these (kJ/mol)
C=CC[C@H]1O[C@@H]1OC(C)=O	0.0
C=CC[C@H]1O[C@H]1OC(C)=O	0.6

C17H25N3 (±1.3 kJ/mol):

isomer	enthalpy above the lowest of these (kJ/mol)
CN(c1ccccc1)[C@]12NCC[C@H]1N[C@H]1CCCC[C@H]12	0.0
CN(c1ccccc1)[C@]12NCC[C@H]1N[C@@H]1CCCC[C@H]12	3.0
CN(c1ccccc1)[C@]12NCC[C@@H]1N[C@H]1CCCC[C@H]12	69.5
CN(c1ccccc1)[C@]12NCC[C@@H]1N[C@H]1CCCC[C@@H]12	96.5